Computed hydrolysis of the C(=O)-O bond with O by substituent (gas phase, 298.15 K, from a machine-learned potential, ±0.6 kcal/mol):

substituent: molecule; product; reaction enthalpy (kcal/mol)
- methylsulfinyl: CS(=O)CC(=O)OCBr; CS(=O)CC(=O)O + OCBr; -1.7
- vinyl: C=CCC(=O)OCBr; C=CCC(=O)O + OCBr; -1.1
- methylperoxy: COOCC(=O)OCBr; COOCC(=O)O + OCBr; -0.2
- dimethylamino: CN(C)CC(=O)OCBr; CN(C)CC(=O)O + OCBr; -0.2
- methoxy: COCC(=O)OCBr; COCC(=O)O + OCBr; 0.1
- chloro: O=C(CCl)OCBr; O=C(O)CCl + OCBr; 0.2
- hydroxy: O=C(CO)OCBr; O=C(O)CO + OCBr; 0.3
- cyano: N#CCC(=O)OCBr; N#CCC(=O)O + OCBr; 0.4
- hydroxymethyl: O=C(CCO)OCBr; O=C(O)CCO + OCBr; 0.6
- carboxy: O=C(O)CC(=O)OCBr; O=C(O)CC(=O)O + OCBr; 0.6
- amino: NCC(=O)OCBr; NCC(=O)O + OCBr; 0.7
- diazomethyl: [N-]=[N+]=CCC(=O)OCBr; OCBr + [N-]=[N+]=CCC(=O)O; 0.7
- mercapto: O=C(CS)OCBr; O=C(O)CS + OCBr; 0.8
- cyclopropyl: O=C(CC1CC1)OCBr; O=C(O)CC1CC1 + OCBr; 0.8
- aminomethyl: NCCC(=O)OCBr; NCCC(=O)O + OCBr; 0.8
- isopropyl: CC(C)CC(=O)OCBr; CC(C)CC(=O)O + OCBr; 1.0
- 4-pyridyl: O=C(Cc1ccncc1)OCBr; O=C(O)Cc1ccncc1 + OCBr; 1.0
- benzyl: O=C(CCc1ccccc1)OCBr; O=C(O)CCc1ccccc1 + OCBr; 1.1
- methylthio: CSCC(=O)OCBr; CSCC(=O)O + OCBr; 1.2
- tert-butyl: CC(C)(C)CC(=O)OCBr; CC(C)(C)CC(=O)O + OCBr; 1.5